Calculated geometry (isolated molecules, Å, at the energy minimum)

16
C5H9NO
H 1.8199 0.0027 1.6358
H -0.8101 -2.4697 -0.5373
C -0.6281 0.9769 -0.2252
C -0.6572 -1.5832 0.0576
C -0.1028 -0.3536 -0.6138
H 0.1499 -0.4429 -1.6614
H 1.1369 -1.3033 2.3311
H -1.3783 -1.4132 0.8437
H 1.5329 -1.7332 -0.1076
H -0.3249 3.1452 -0.5333
H -0.8644 1.1003 0.8238
O -1.5988 1.5435 -1.1160
N 0.9895 -0.5738 1.6473
H 0.3090 2.0760 -1.8857
C -0.3181 2.1720 -1.0076
C 0.7447 -1.1438 0.3487
SMILES: N[C@H]1C[C@H]1[C@H]1CO1

16
C5H9NO
H 0.5277 1.9922 1.1906
C 0.9830 -0.1625 1.2954
O -0.8403 -0.0736 -2.0886
H -0.3575 -2.0932 -2.5528
H -1.8870 1.4487 0.8334
H 0.5044 -1.0447 1.6950
C 0.0831 1.0120 1.0558
C 0.6114 0.2254 -0.1133
H 1.9949 0.0126 1.6255
C -0.3055 -0.6448 -0.8853
H 1.3723 0.7127 -0.7074
H -1.4695 1.0501 2.3615
H -1.0344 -1.1935 -0.3027
H 1.0461 -0.9099 -2.6004
C 0.0754 -1.1679 -2.1946
N -1.3040 0.8364 1.3880
SMILES: N[C@H]1C[C@H]1[C@@H]1CO1